**Calculated bonds broken and formed (isolated molecules, 298.15 K, bond dissociation enthalpies in kJ/mol, machine-learned potential, ±2 kJ/mol)**

C=CC(C(=C)C)S(C)=O + hydrogen fluoride (F) → C=C(C)F + C=CCS(C)=O
Broken: C-C in C=CC(C(=C)C)S(C)=O 350, F-H in hydrogen fluoride (F) 570
Formed: C-F in C=C(C)F 522, C-H in C=CCS(C)=O 359
ΔH = 920 - 881 = 39 kJ/mol